**Calculated conformers (isolated molecules, atoms numbered as in the SMILES, hydrogens last, ±0.1 kcal/mol)**

C[S@@](=O)COC(=O)/C=C\CF:

conformer: shape, relative energy (kcal/mol)
- 1: C1-S2-C4-O5 -64°; S2-C4-O5-C6 -95°; C4-O5-C6-O7 -11°; O5-C6-C8-C9 -178°; C8-C9-C10-F11 178°, 0.00
- 2: C1-S2-C4-O5 -54°; S2-C4-O5-C6 105°; C4-O5-C6-O7 0°; O5-C6-C8-C9 -177°; C8-C9-C10-F11 177°, 0.05
- 3: C1-S2-C4-O5 66°; S2-C4-O5-C6 86°; C4-O5-C6-O7 1°; O5-C6-C8-C9 178°; C8-C9-C10-F11 -177°, 0.06
- 4: C1-S2-C4-O5 67°; S2-C4-O5-C6 -180°; C4-O5-C6-O7 0°; O5-C6-C8-C9 -177°; C8-C9-C10-F11 176°, 0.90
- 5: C1-S2-C4-O5 177°; S2-C4-O5-C6 173°; C4-O5-C6-O7 2°; O5-C6-C8-C9 -179°; C8-C9-C10-F11 179°, 1.26

NC(=O)[C@@H]1[C@@H]2CCCN[C@@H]2[C@H]1OC(F)(F)F:

- 1: H17-N1-C2-O3 -8°; N1-C2-C4-C5 144°; C10-C11-O12-C13 -81°; C11-O12-C13-F14 -63°, 0.00
- 2: H17-N1-C2-O3 153°; N1-C2-C4-C5 86°; C10-C11-O12-C13 -168°; C11-O12-C13-F14 -56°; hydrogen bond N1-H···N9 2.13 Å, 0.23
- 3: H17-N1-C2-O3 166°; N1-C2-C4-C5 -98°; C10-C11-O12-C13 -176°; C11-O12-C13-F14 -59°, 0.60
- 4: H17-N1-C2-O3 6°; N1-C2-C4-C5 -108°; C10-C11-O12-C13 -169°; C11-O12-C13-F14 -56°, 1.20
- 5: H17-N1-C2-O3 169°; N1-C2-C4-C5 -95°; C10-C11-O12-C13 -82°; C11-O12-C13-F14 62°, 1.73